Bond dissociation enthalpies, computed (isolated molecules, 298.15 K, some bonds left out, from a machine-learned potential, ±1.9 kJ/mol):

N#CCBCS:

{"bond": "C-S", "radicals_formed": "[CH2]BCC#N + [SH]", "bond_dissociation_enthalpy_kj_per_mol": 274.1}
{"bond": "C-H", "radicals_formed": "N#CCB[CH]S + [H]", "bond_dissociation_enthalpy_kj_per_mol": 324.5}
{"bond": "C-H", "radicals_formed": "N#C[CH]BCS + [H]", "bond_dissociation_enthalpy_kj_per_mol": 353.3}
{"bond": "C-B", "radicals_formed": "[BH]CC#N + [CH2]S", "bond_dissociation_enthalpy_kj_per_mol": 414.9}
{"bond": "B-H", "radicals_formed": "N#CC[B]CS + [H]", "bond_dissociation_enthalpy_kj_per_mol": 441.3}
{"bond": "C-C", "radicals_formed": "[C]#N + [CH2]BCS", "bond_dissociation_enthalpy_kj_per_mol": 469.0}

CCN=CCCl:

{"bond": "C-Cl", "radicals_formed": "[CH2]C=NCC + [Cl]", "bond_dissociation_enthalpy_kj_per_mol": 302.3}
{"bond": "C-N", "radicals_formed": "[CH2]C + [N]=CCCl", "bond_dissociation_enthalpy_kj_per_mol": 321.2}
{"bond": "C-C", "radicals_formed": "[CH3] + [CH2]N=CCCl", "bond_dissociation_enthalpy_kj_per_mol": 327.9}
{"bond": "C-H", "radicals_formed": "C[CH]N=CCCl + [H]", "bond_dissociation_enthalpy_kj_per_mol": 355.4}
{"bond": "C-H", "radicals_formed": "CCN=C[CH]Cl + [H]", "bond_dissociation_enthalpy_kj_per_mol": 364.5}
{"bond": "C-C", "radicals_formed": "[CH]=NCC + [CH2]Cl", "bond_dissociation_enthalpy_kj_per_mol": 365.8}
{"bond": "C-H", "radicals_formed": "CCN=[C]CCl + [H]", "bond_dissociation_enthalpy_kj_per_mol": 414.0}
{"bond": "C-H", "radicals_formed": "[CH2]CN=CCCl + [H]", "bond_dissociation_enthalpy_kj_per_mol": 428.2}

CON1CCOC(S)C1:

{"bond": "N-O", "radicals_formed": "C[O] + SC1C[N]CCO1", "bond_dissociation_enthalpy_kj_per_mol": 229.5}
{"bond": "C-O", "radicals_formed": "[CH3] + [O]N1CCOC(S)C1", "bond_dissociation_enthalpy_kj_per_mol": 230.4}
{"bond": "C-S", "radicals_formed": "CON1C[CH]OCC1 + [SH]", "bond_dissociation_enthalpy_kj_per_mol": 304.2}
{"bond": "S-H", "radicals_formed": "CON1CCOC([S])C1 + [H]", "bond_dissociation_enthalpy_kj_per_mol": 363.5}
{"bond": "C-H", "radicals_formed": "CON1CCO[C](S)C1 + [H]", "bond_dissociation_enthalpy_kj_per_mol": 391.3}
{"bond": "C-H", "radicals_formed": "CON1[CH]C(S)OCC1 + [H]", "bond_dissociation_enthalpy_kj_per_mol": 401.7}
{"bond": "C-H", "radicals_formed": "CON1[CH]COC(S)C1 + [H]", "bond_dissociation_enthalpy_kj_per_mol": 402.7}
{"bond": "C-H", "radicals_formed": "[CH2]ON1CCOC(S)C1 + [H]", "bond_dissociation_enthalpy_kj_per_mol": 405.3}
{"bond": "C-H", "radicals_formed": "CON1C[CH]OC(S)C1 + [H]", "bond_dissociation_enthalpy_kj_per_mol": 411.8}

CS(=O)CN:

{"bond": "C-S", "radicals_formed": "C[S]=O + [CH2]N", "bond_dissociation_enthalpy_kj_per_mol": 204.1}
{"bond": "C-S", "radicals_formed": "[CH3] + NC[S]=O", "bond_dissociation_enthalpy_kj_per_mol": 230.1}
{"bond": "C-N", "radicals_formed": "[CH2]S(C)=O + [NH2]", "bond_dissociation_enthalpy_kj_per_mol": 366.3}
{"bond": "C-H", "radicals_formed": "CS(=O)[CH]N + [H]", "bond_dissociation_enthalpy_kj_per_mol": 378.8}
{"bond": "C-H", "radicals_formed": "[CH2]S(=O)CN + [H]", "bond_dissociation_enthalpy_kj_per_mol": 419.1}
{"bond": "N-H", "radicals_formed": "CS(=O)C[NH] + [H]", "bond_dissociation_enthalpy_kj_per_mol": 420.8}

CC(=O)OC=CB(O)O:

{"bond": "C-O", "radicals_formed": "C[C]=O + [O]C=CB(O)O", "bond_dissociation_enthalpy_kj_per_mol": 307.9}
{"bond": "C-C", "radicals_formed": "[CH3] + O=[C]OC=CB(O)O", "bond_dissociation_enthalpy_kj_per_mol": 399.7}
{"bond": "C-H", "radicals_formed": "[CH2]C(=O)OC=CB(O)O + [H]", "bond_dissociation_enthalpy_kj_per_mol": 412.1}
{"bond": "C-O", "radicals_formed": "CC([O])=O + [CH]=CB(O)O", "bond_dissociation_enthalpy_kj_per_mol": 423.1}
{"bond": "C-H", "radicals_formed": "CC(=O)OC=[C]B(O)O + [H]", "bond_dissociation_enthalpy_kj_per_mol": 452.9}
{"bond": "C-H", "radicals_formed": "CC(=O)O[C]=CB(O)O + [H]", "bond_dissociation_enthalpy_kj_per_mol": 469.3}
{"bond": "O-H", "radicals_formed": "CC(=O)OC=CB([O])O + [H]", "bond_dissociation_enthalpy_kj_per_mol": 488.4}
{"bond": "C-B", "radicals_formed": "[CH]=COC(C)=O + O[B]O", "bond_dissociation_enthalpy_kj_per_mol": 509.0}
{"bond": "B-O", "radicals_formed": "CC(=O)OC=C[B]O + [OH]", "bond_dissociation_enthalpy_kj_per_mol": 628.9}

NNC(=O)NC(N)=O:

{"bond": "N-N", "radicals_formed": "[NH2] + [NH]C(=O)NC(N)=O", "bond_dissociation_enthalpy_kj_per_mol": 314.3}
{"bond": "N-H", "radicals_formed": "N[N]C(=O)NC(N)=O + [H]", "bond_dissociation_enthalpy_kj_per_mol": 332.5}
{"bond": "C-N", "radicals_formed": "[NH]N + NC(=O)N[C]=O", "bond_dissociation_enthalpy_kj_per_mol": 340.6}
{"bond": "N-H", "radicals_formed": "[NH]NC(=O)NC(N)=O + [H]", "bond_dissociation_enthalpy_kj_per_mol": 350.4}
{"bond": "C-N", "radicals_formed": "NNC(=O)N[C]=O + [NH2]", "bond_dissociation_enthalpy_kj_per_mol": 424.8}
{"bond": "C-N", "radicals_formed": "[NH]C(=O)NN + N[C]=O", "bond_dissociation_enthalpy_kj_per_mol": 425.3}
{"bond": "C-N", "radicals_formed": "NN[C]=O + [NH]C(N)=O", "bond_dissociation_enthalpy_kj_per_mol": 428.1}
{"bond": "N-H", "radicals_formed": "[NH]C(=O)NC(=O)NN + [H]", "bond_dissociation_enthalpy_kj_per_mol": 468.2}
{"bond": "N-H", "radicals_formed": "NNC(=O)[N]C(N)=O + [H]", "bond_dissociation_enthalpy_kj_per_mol": 474.6}

COc1cnc[nH]1:

{"bond": "C-O", "radicals_formed": "[CH3] + [O]c1cnc[nH]1", "bond_dissociation_enthalpy_kj_per_mol": 205.0}
{"bond": "N-H", "radicals_formed": "COC1=CN=C[N]1 + [H]", "bond_dissociation_enthalpy_kj_per_mol": 342.9}
{"bond": "C-H", "radicals_formed": "[CH2]Oc1cnc[nH]1 + [H]", "bond_dissociation_enthalpy_kj_per_mol": 413.5}
{"bond": "C-O", "radicals_formed": "C[O] + [c]1cnc[nH]1", "bond_dissociation_enthalpy_kj_per_mol": 446.4}
{"bond": "C-H", "radicals_formed": "COc1cn[c][nH]1 + [H]", "bond_dissociation_enthalpy_kj_per_mol": 486.0}
{"bond": "C-H", "radicals_formed": "COc1[c]nc[nH]1 + [H]", "bond_dissociation_enthalpy_kj_per_mol": 493.9}

COC(CC(N)=O)OC:

{"bond": "C-O", "radicals_formed": "[CH3] + COC([O])CC(N)=O", "bond_dissociation_enthalpy_kj_per_mol": 348.5}
{"bond": "C-C", "radicals_formed": "CO[CH]OC + [CH2]C(N)=O", "bond_dissociation_enthalpy_kj_per_mol": 361.4}
{"bond": "C-O", "radicals_formed": "C[O] + CO[CH]CC(N)=O", "bond_dissociation_enthalpy_kj_per_mol": 370.6}
{"bond": "C-C", "radicals_formed": "[CH2]C(OC)OC + N[C]=O", "bond_dissociation_enthalpy_kj_per_mol": 372.8}
{"bond": "C-H", "radicals_formed": "CO[C](CC(N)=O)OC + [H]", "bond_dissociation_enthalpy_kj_per_mol": 396.3}
{"bond": "C-H", "radicals_formed": "COC([CH]C(N)=O)OC + [H]", "bond_dissociation_enthalpy_kj_per_mol": 404.1}
{"bond": "C-H", "radicals_formed": "[CH2]OC(CC(N)=O)OC + [H]", "bond_dissociation_enthalpy_kj_per_mol": 408.9}
{"bond": "C-N", "radicals_formed": "COC(C[C]=O)OC + [NH2]", "bond_dissociation_enthalpy_kj_per_mol": 419.9}
{"bond": "N-H", "radicals_formed": "COC(CC([NH])=O)OC + [H]", "bond_dissociation_enthalpy_kj_per_mol": 474.1}